## Calculated enthalpies of isomers (isolated molecules, 298.15 K, ±0.016 eV)

### C11H11F3O2S

| isomer | ΔH relative to the lowest isomer listed (eV) |
| --- | --- |
| C[S@@](=O)/C=C(\O)Cc1ccc(C(F)(F)F)cc1 | 0.000 |
| C[S@@](=O)/C=C(/O)Cc1ccc(C(F)(F)F)cc1 | 0.283 |

### C8H13N3

| isomer | ΔH relative to the lowest isomer listed (eV) |
| --- | --- |
| CC(C)(C)c1cnc(N)nc1 | 0.000 |
| CC(C)(C)c1ccc(N)nn1 | 1.066 |